Conformers of CC(C)(C)/C(C[N+](=O)[O-])=N\O, computed (gas phase, atoms numbered as in the SMILES, hydrogens last, from a machine-learned potential, ±0.004 eV)

conformer	shape	ΔE (eV)
1	C1-C2-C5-C6 -2°; C2-C5-C6-N7 72°; C5-C6-N7-O8 20°; C5-N10-O11-H23 -180°	0.000
2	C1-C2-C5-C6 120°; C2-C5-C6-N7 -180°; C5-C6-N7-O8 -90°; C5-N10-O11-H23 -180°	0.116